**Heats of reaction (computed, gas phase, 298.15 K, ±3 kJ/mol)**

reaction: type, heat of reaction (kJ/mol), ΔG (kJ/mol), log10 K
- C[Si](C)(C)c1cc[nH]c1 + ClCl (chlorine) → C[Si](C)(C)c1c[nH]c(Cl)c1 + Cl (hydrogen chloride): chlorination of the aromatic ring, -114, -113, 19.7
- C[Si](C)(C)c1cc[nH]c1 + ClCl (chlorine) → C[Si](C)(C)c1c[nH]cc1Cl + Cl (hydrogen chloride): chlorination of the aromatic ring, -121, -117, 20.5
- C[Si](C)(C)c1cc[nH]c1 + O[N+](=O)[O-] (nitric acid) → C[Si](C)(C)c1c[nH]c([N+](=O)[O-])c1 + O (water): nitration of the aromatic ring with nitric acid, -132, -125, 21.9
- C[Si](C)(C)c1cc[nH]c1 + O[N+](=O)[O-] (nitric acid) → C[Si](C)(C)c1c[nH]cc1[N+](=O)[O-] + O (water): nitration of the aromatic ring with nitric acid, -139, -130, 22.8